Computed isomers (gas phase, 298.15 K, ±1.1 kJ/mol)

C7H7FO:

{"isomer": "C#CC/C=C/C(=O)CF", "relative_enthalpy_kj_per_mol": 0}
{"isomer": "C#CC/C=C\\C(=O)CF", "relative_enthalpy_kj_per_mol": 8}

C17H26N5OP:

{"isomer": "CP(C)[C@@]1(CCc2cc[nH]c2)CCc2[nH]ncc2[C@H](C(N)=O)NC1", "relative_enthalpy_kj_per_mol": 0}
{"isomer": "CP(C)[C@@]1(CCc2cc[nH]c2)CCc2[nH]ncc2[C@@H](C(N)=O)NC1", "relative_enthalpy_kj_per_mol": 0}